Relaxed molecules: calculated positions (Å); atoms in the order of the SMILES, hydrogens last

Positions:
N1 1.786 1.283 2.524
C2 1.839 0.515 1.661
C3 1.859 -0.443 0.555
C4 1.578 0.217 -0.792
Br5 3.091 1.331 -1.311
C6 0.309 1.063 -0.804
C7 -0.875 0.264 -0.402
C8 -1.687 0.286 0.685
C9 -2.626 -0.782 0.509
C10 -2.306 -1.373 -0.666
O11 -1.236 -0.753 -1.238
H12 2.823 -0.946 0.534
H13 1.086 -1.190 0.746
H14 1.527 -0.558 -1.550
H15 0.173 1.477 -1.803
H16 0.421 1.896 -0.109
H17 -1.617 0.975 1.508
H18 -3.429 -1.064 1.165
H19 -2.718 -2.198 -1.216

Bonds of each atom but hydrogen, with their lengths:
N1: C2 1.156
C2: N1 1.156, C3 1.463
C3: C2 1.463, C4 1.526, H12 1.088, H13 1.092
C4: C3 1.526, Br5 1.949, C6 1.525, H14 1.085
Br5: C4 1.949
C6: C4 1.525, C7 1.484, H15 1.090, H16 1.091
C7: C6 1.484, C8 1.357, O11 1.365
C8: C7 1.357, C9 1.433, H17 1.076
C9: C8 1.433, C10 1.354, H18 1.075
C10: C9 1.354, O11 1.363, H19 1.074
O11: C7 1.365, C10 1.363

Triple bond: N1#C2
Aromatic bonds: C7:C8, C7:O11, C8:C9, C9:C10, C10:O11

SMILES: N#CC[C@H](Br)Cc1ccco1


Positions:
C1 2.015 2.350 0.878
C2 0.822 1.635 0.309
O3 0.306 1.990 -0.748
N4 0.346 0.593 1.020
C5 -0.821 -0.158 0.608
C6 -0.556 -1.064 -0.596
O7 0.606 -1.793 -0.317
O8 -0.475 -0.385 -1.796
C9 -1.722 -2.055 -0.758
F10 -1.505 -2.872 -1.788
F11 -1.870 -2.811 0.334
F12 -2.876 -1.421 -0.964
H13 2.838 2.259 0.174
H14 2.322 1.964 1.847
H15 1.770 3.405 0.969
H16 0.893 0.242 1.783
H17 -1.136 -0.767 1.450
H18 -1.622 0.532 0.350
H19 0.893 -2.182 -1.149
H20 -0.226 0.540 -1.609

Bonds of each atom but hydrogen, with their lengths:
C1: C2 1.503, H13 1.087, H14 1.087, H15 1.087
C2: C1 1.503, O3 1.229, N4 1.348
O3: C2 1.229
N4: C2 1.348, C5 1.448, H16 1.002
C5: N4 1.448, C6 1.530, H17 1.086, H18 1.088
C6: C5 1.530, O7 1.400, O8 1.381, C9 1.539
O7: C6 1.400, H19 0.962
O8: C6 1.381, H20 0.976
C9: C6 1.539, F10 1.332, F11 1.336, F12 1.333
F10: C9 1.332
F11: C9 1.336
F12: C9 1.333

Double bond: C2=O3

SMILES: CC(=O)NCC(O)(O)C(F)(F)F


Positions:
C1 -1.968 1.886 -1.217
C2 -1.103 0.899 -1.438
C3 -0.908 -0.247 -0.496
C4 0.487 -0.252 0.119
C5 1.528 -0.319 -0.922
N6 2.307 -0.356 -1.774
O7 0.569 -1.405 0.966
C8 1.367 -1.274 2.043
F9 1.372 -2.422 2.686
F10 0.929 -0.322 2.875
F11 2.618 -0.953 1.716
H12 -2.589 1.902 -0.331
H13 -2.086 2.698 -1.921
H14 -0.495 0.906 -2.336
H15 -1.047 -1.202 -1.005
H16 -1.621 -0.194 0.326
H17 0.639 0.654 0.705

Bonds of each atom but hydrogen, with their lengths:
C1: C2 1.331, H12 1.082, H13 1.081
C2: C1 1.331, C3 1.496, H14 1.084
C3: C2 1.496, C4 1.525, H15 1.091, H16 1.089
C4: C3 1.525, C5 1.474, O7 1.433, H17 1.090
C5: C4 1.474, N6 1.155
N6: C5 1.155
O7: C4 1.433, C8 1.347
C8: O7 1.347, F9 1.316, F10 1.338, F11 1.332
F9: C8 1.316
F10: C8 1.338
F11: C8 1.332

Double bond: C1=C2
Triple bond: C5#N6

SMILES: C=CC[C@H](C#N)OC(F)(F)F


Positions:
C1 -1.266 -3.282 -0.991
O2 -2.223 -2.269 -1.217
C3 -2.584 -1.605 -0.026
C4 -1.466 -0.780 0.562
C5 -1.171 -0.832 1.919
C6 -0.154 -0.038 2.447
C7 0.582 0.796 1.621
C8 0.313 0.848 0.247
C9 1.082 1.688 -0.678
C10 2.242 2.300 -0.414
C11 2.944 3.149 -1.412
F12 4.213 2.632 -1.664
C13 -0.722 0.063 -0.261
H14 -0.321 -2.870 -0.627
H15 -1.637 -4.010 -0.263
H16 -1.098 -3.781 -1.940
H17 -2.935 -2.328 0.721
H18 -3.423 -0.962 -0.294
H19 -1.737 -1.490 2.566
H20 0.062 -0.072 3.505
H21 1.362 1.412 2.045
H22 0.659 1.797 -1.672
H23 2.726 2.192 0.549
H24 3.089 4.165 -1.045
H25 2.402 3.179 -2.356
H26 -0.942 0.091 -1.321

Bonds of each atom but hydrogen, with their lengths:
C1: O2 1.412, H14 1.093, H15 1.094, H16 1.085
O2: C1 1.412, C3 1.411
C3: O2 1.411, C4 1.509, H17 1.097, H18 1.091
C4: C3 1.509, C5 1.390, C13 1.393
C5: C4 1.390, C6 1.394, H19 1.083
C6: C5 1.394, C7 1.385, H20 1.080
C7: C6 1.385, C8 1.401, H21 1.081
C8: C7 1.401, C9 1.467, C13 1.395
C9: C8 1.467, C10 1.338, H22 1.086
C10: C9 1.338, C11 1.486, H23 1.083
C11: C10 1.486, F12 1.393, H24 1.090, H25 1.089
F12: C11 1.393
C13: C4 1.393, C8 1.395, H26 1.083

Double bond: C9=C10
Aromatic bonds: C4:C5, C4:C13, C5:C6, C6:C7, C7:C8, C8:C13

SMILES: COCc1cccc(/C=C/CF)c1


Positions:
C1 -0.717 2.398 2.521
C2 -1.491 1.096 2.319
C3 -0.947 0.299 1.166
C4 0.018 -0.686 1.363
C5 0.559 -1.383 0.288
C6 0.143 -1.113 -1.012
C7 0.740 -1.848 -2.188
C8 1.763 -0.978 -2.871
O9 1.552 -0.269 -3.819
O10 2.966 -1.051 -2.267
C11 -0.820 -0.126 -1.217
C12 -1.356 0.568 -0.141
H13 -1.124 2.971 3.353
H14 -0.763 3.015 1.624
H15 0.333 2.192 2.729
H16 -1.444 0.497 3.229
H17 -2.543 1.321 2.139
H18 0.349 -0.914 2.369
H19 1.310 -2.142 0.461
H20 1.216 -2.768 -1.854
H21 -0.028 -2.082 -2.922
H22 3.539 -0.426 -2.730
H23 -1.147 0.100 -2.224
H24 -2.106 1.330 -0.316

Bonds of each atom but hydrogen, with their lengths:
C1: C2 1.528, H13 1.089, H14 1.090, H15 1.090
C2: C1 1.528, C3 1.504, H16 1.090, H17 1.091
C3: C2 1.504, C4 1.393, C12 1.396
C4: C3 1.393, C5 1.391, H18 1.083
C5: C4 1.391, C6 1.391, H19 1.082
C6: C5 1.391, C7 1.510, C11 1.394
C7: C6 1.510, C8 1.507, H20 1.088, H21 1.088
C8: C7 1.507, O9 1.202, O10 1.348
O9: C8 1.202
O10: C8 1.348, H22 0.966
C11: C6 1.394, C12 1.388, H23 1.083
C12: C3 1.396, C11 1.388, H24 1.083

Double bond: C8=O9
Aromatic bonds: C3:C4, C3:C12, C4:C5, C5:C6, C6:C11, C11:C12

SMILES: CCc1ccc(CC(=O)O)cc1


Positions:
C1 -2.290 -1.912 1.020
C2 -1.938 -1.062 1.980
C3 -1.718 0.414 1.754
C4 -2.713 1.186 2.597
O5 -3.381 2.096 2.173
N6 -1.820 0.835 0.391
C7 -0.700 0.789 -0.434
C8 0.411 0.073 -0.216
C9 1.609 0.006 -1.130
C10 1.440 0.862 -2.381
C11 1.828 -1.452 -1.547
C12 2.840 0.487 -0.357
H13 -2.424 -1.566 0.005
H14 -2.436 -2.961 1.233
H15 -1.788 -1.411 2.997
H16 -0.726 0.667 2.171
H17 -2.793 0.858 3.646
H18 -2.393 1.658 0.291
H19 -0.812 1.381 -1.332
H20 0.480 -0.542 0.676
H21 0.588 0.533 -2.976
H22 1.298 1.913 -2.126
H23 2.333 0.786 -3.001
H24 1.951 -2.089 -0.671
H25 0.976 -1.822 -2.117
H26 2.723 -1.545 -2.164
H27 3.739 0.398 -0.970
H28 2.726 1.529 -0.061
H29 2.987 -0.108 0.546

Bonds of each atom but hydrogen, with their lengths:
C1: C2 1.330, H13 1.081, H14 1.080
C2: C1 1.330, C3 1.509, H15 1.086
C3: C2 1.509, C4 1.515, N6 1.430, H16 1.105
C4: C3 1.515, O5 1.206, H17 1.102
O5: C4 1.206
N6: C3 1.430, C7 1.392, H18 1.008
C7: N6 1.392, C8 1.340, H19 1.081
C8: C7 1.340, C9 1.508, H20 1.086
C9: C8 1.508, C10 1.525, C11 1.532, C12 1.531
C10: C9 1.525, H21 1.090, H22 1.091, H23 1.090
C11: C9 1.532, H24 1.090, H25 1.090, H26 1.091
C12: C9 1.531, H27 1.092, H28 1.089, H29 1.091

Double bonds: C1=C2, C4=O5, C7=C8

SMILES: C=C[C@H](C=O)N/C=C/C(C)(C)C